A distorted molecule: calculated positions (Å) and forces (kcal/mol/Å, ±0.2); atoms in the order of the SMILES, hydrogens last

C=C[C@H](OC(=O)Cc1cccs1)c1cccs1

Energy above the relaxed shape: 46.7 kcal/mol

atom  x (Å)   y (Å)   z (Å)   Fx (kcal/mol/Å)  Fy (kcal/mol/Å)  Fz (kcal/mol/Å)
C1    3.292   2.099   -0.678  -38.4            -27.5            5.0
C2    3.206   0.736   -0.686  -32.7            102.9            -17.9
C3    1.922   0.048   -0.911  -21.0            -29.3            -9.4
O4    0.744   0.952   -1.130  109.8            18.8             61.8
C5    -0.237  0.460   -1.794  17.0             -3.9             -0.2
O6    -0.118  -0.515  -2.445  -24.8            -51.4            -39.6
C7    -1.338  1.342   -1.522  -105.9           23.5             -102.9
C8    -2.166  0.935   -0.390  23.6             10.7             27.1
C9    -3.322  0.294   -0.391  -83.0            -44.8            6.6
C10   -3.795  -0.121  0.935   23.4             22.1             -25.8
C11   -2.934  0.288   1.936   -19.3            0.1              -139.1
S12   -1.644  1.094   1.227   44.0             19.2             17.8
C13   1.622   -0.859  0.233   11.2             8.1              14.9
C14   1.024   -2.065  0.248   -73.3            -62.0            -48.0
C15   0.675   -2.608  1.548   43.9             75.0             8.3
C16   1.171   -1.712  2.532   0.2              -30.9            -53.4
S17   2.049   -0.384  1.820   -18.2            -8.4             24.9
H18   2.365   2.693   -0.770  14.8             -10.0            0.0
H19   4.173   2.663   -0.479  16.5             -0.5             -0.8
H20   4.079   0.196   -0.626  35.9             -35.9            6.0
H21   1.973   -0.631  -1.763  0.8              9.3              -6.1
H22   -2.086  1.237   -2.518  41.5             7.4              58.1
H23   -1.012  2.377   -1.550  1.6              0.3              9.4
H24   -3.961  0.089   -1.280  20.0             3.6              14.5
H25   -4.722  -0.637  1.040   -7.7             -5.7             7.5
H26   -3.047  0.144   2.892   -7.0             -13.4            114.1
H27   0.554   -2.554  -0.729  30.6             26.9             47.7
H28   0.124   -3.491  1.769   -3.8             -10.4            -1.5
H29   1.221   -1.959  3.559   0.4              6.2              20.7